Reaction enthalpies from bond strengths (computed, gas phase, 298.15 K, bond dissociation enthalpies in kcal/mol, machine-learned potential, ±0.5 kcal/mol):

C#Cc1nc(C(=O)OC)cs1 + Br -> C#Cc1nc(Br)cs1 + COC=O
Broken: C-C in C#Cc1nc(C(=O)OC)cs1 107.4, Br-H in Br 87.2
Formed: C-Br in C#Cc1nc(Br)cs1 81.7, C-H in COC=O 99.4
ΔH = 194.6 - 181.1 = 13.5 kcal/mol

c1cc2c(cn1)CSCC2 + ClCl -> ClC1SCCc2ccncc21 + Cl
Broken: C-H in c1cc2c(cn1)CSCC2 80.3, Cl-Cl in ClCl 57.8
Formed: C-Cl in ClC1SCCc2ccncc21 63.9, H-Cl in Cl 103.0
ΔH = 138.1 - 166.9 = -28.8 kcal/mol